## Bond lengths and angles of CC(C)[C@H]1CCN(CN)C(=O)C1, computed (gas phase, atoms numbered as in the SMILES, hydrogens last)

bond,length (Å)
C1-C2,1.526
C2-C3,1.526
C2-C4,1.534
C4-C5,1.523
C5-C6,1.515
C6-N7,1.455
N7-C8,1.463
C8-N9,1.443
N7-C10,1.362
C10=O11,1.224
C10-C12,1.515
C12-C4,1.526
C1-H13,1.088
C1-H14,1.090
C1-H15,1.092
C2-H16,1.096
C3-H17,1.092
C3-H18,1.090
C3-H19,1.088
C4-H20,1.098
C5-H21,1.094
C5-H22,1.089
C6-H23,1.097
C6-H24,1.091
C8-H25,1.085
C8-H26,1.089
N9-H27,1.011
N9-H28,1.012
C12-H29,1.087
C12-H30,1.095

angle,value (degrees)
C1-C2-C3,109.3
C1-C2-C4,111.8
C3-C2-C4,111.7
C2-C4-C5,112.8
C2-C4-C12,112.0
C5-C4-C12,107.5
C4-C5-C6,110.9
C5-C6-N7,112.5
C6-N7-C8,117.3
C6-N7-C10,123.4
C8-N7-C10,116.5
N7-C8-N9,116.2
N7-C10-O11,121.3
N7-C10-C12,118.1